Enthalpies of homolysis (calculated, isolated molecules, 298.15 K, machine-learned potential, ±0.02 eV)

C#CCNC(=O)CC(F)(F)F:

bond: radicals formed; enthalpy of homolysis (eV)
- C-H: C#C[CH]NC(=O)CC(F)(F)F + [H]; 3.592
- C-N: C#C[CH2] + [NH]C(=O)CC(F)(F)F; 3.649
- C-C: C#CCN[C]=O + [CH2]C(F)(F)F; 3.834
- C-C: C#CCNC([CH2])=O + F[C](F)F; 4.118
- C-N: C#CC[NH] + O=[C]CC(F)(F)F; 4.252
- C-H: C#CCNC(=O)[CH]C(F)(F)F + [H]; 4.345
- N-H: C#CC[N]C(=O)CC(F)(F)F + [H]; 4.758
- C-C: [C]#C + [CH2]NC(=O)CC(F)(F)F; 5.047
- C-F: C#CCNC(=O)C[C](F)F + [F]; 5.501
- C-H: [C]#CCNC(=O)CC(F)(F)F + [H]; 5.807

C#CCNC(=O)CC1CC1:

- C-H: C#C[CH]NC(=O)CC1CC1 + [H]; 3.554
- C-N: C#C[CH2] + [NH]C(=O)CC1CC1; 3.610
- C-C: C#CCN[C]=O + [CH2]C1CC1; 3.723
- C-H: C#CCNC(=O)[CH]C1CC1 + [H]; 4.049
- C-C: C#CCNC([CH2])=O + [CH]1CC1; 4.149
- C-N: C#CC[NH] + O=[C]CC1CC1; 4.215
- C-H: C#CCNC(=O)C[C]1CC1 + [H]; 4.607
- C-H: C#CCNC(=O)CC1[CH]C1 + [H]; 4.727
- N-H: C#CC[N]C(=O)CC1CC1 + [H]; 4.731
- C-C: [C]#C + [CH2]NC(=O)CC1CC1; 5.039
- C-H: [C]#CCNC(=O)CC1CC1 + [H]; 5.797

C#CCNC(=O)CC=O:

- C-C: C#CCNC([CH2])=O + [CH]=O; 3.474
- C-C: C#CCN[C]=O + [CH2]C=O; 3.521
- C-H: C#C[CH]NC(=O)CC=O + [H]; 3.561
- C-N: C#C[CH2] + [NH]C(=O)CC=O; 3.667
- C-H: C#CCNC(=O)[CH]C=O + [H]; 3.911
- C-H: C#CCNC(=O)C[C]=O + [H]; 3.912
- C-N: C#CC[NH] + O=[C]CC=O; 4.293
- N-H: C#CC[N]C(=O)CC=O + [H]; 4.811
- C-C: [C]#C + [CH2]NC(=O)CC=O; 5.012
- C-H: [C]#CCNC(=O)CC=O + [H]; 5.795

C#CCNC(=O)CCC:

- C-H: C#C[CH]NC(=O)CCC + [H]; 3.564
- C-N: C#C[CH2] + CCCC([NH])=O; 3.581
- C-C: C#CCNC([CH2])=O + [CH2]C; 3.723
- C-C: C#CCN[C]=O + [CH2]CC; 3.834
- C-C: C#CCNC(=O)C[CH2] + [CH3]; 3.896
- C-H: C#CCNC(=O)[CH]CC + [H]; 4.097
- C-N: C#CC[NH] + CCC[C]=O; 4.188
- C-H: C#CCNC(=O)C[CH]C + [H]; 4.308
- C-H: C#CCNC(=O)CC[CH2] + [H]; 4.410
- N-H: C#CC[N]C(=O)CCC + [H]; 4.706
- C-C: [C]#C + [CH2]NC(=O)CCC; 5.044
- C-H: [C]#CCNC(=O)CCC + [H]; 5.799